Molecules relaxed and distorted, calculated positions (bohr). Atoms in the order of the SMILES, hydrogens last

N/C=C\[C@H]1C[C@H]1c1ccc(C(F)(F)F)cc1:

0.0213 hartree higher:
atom  x (bohr)  y (bohr)  z (bohr)
N1    0.768     -0.132    7.527
C2    2.466     0.460     5.584
C3    2.851     -0.879    3.383
C4    1.634     -3.258    2.775
C5    -1.135    -3.642    3.100
C6    -0.077    -3.586    0.483
C7    -0.484    -1.330    -1.229
C8    -1.215    1.059     -0.419
C9    -1.598    3.014     -2.149
C10   -1.177    2.579     -4.722
C11   -1.458    4.828     -6.539
F12   0.884     5.586     -7.332
F13   -2.703    4.097     -8.536
F14   -2.654    6.809     -5.464
C15   -0.381    0.316     -5.517
C16   -0.049    -1.711    -3.807
H17   1.214     0.544     9.129
H18   0.183     -1.904    7.509
H19   3.457     2.263     5.810
H20   4.245     -0.113    2.040
H21   2.717     -5.047    3.119
H22   -2.330    -2.055    3.710
H23   -1.914    -5.457    3.711
H24   0.002     -5.282    -0.489
H25   -1.682    1.385     1.650
H26   -2.161    4.890     -1.413
H27   -0.056    0.025     -7.516
H28   0.589     -3.493    -4.430

Relaxed:
atom  x (bohr)  y (bohr)  z (bohr)
N1    0.755     -0.104    7.424
C2    2.482     0.463     5.519
C3    2.879     -0.881    3.411
C4    1.613     -3.306    2.807
C5    -1.198    -3.619    3.100
C6    -0.089    -3.511    0.489
C7    -0.493    -1.338    -1.227
C8    -1.274    1.040     -0.391
C9    -1.593    3.024     -2.083
C10   -1.145    2.654     -4.641
C11   -1.426    4.774     -6.493
F12   0.825     5.604     -7.318
F13   -2.720    4.058     -8.549
F14   -2.626    6.764     -5.505
C15   -0.372    0.297     -5.511
C16   -0.050    -1.671    -3.811
H17   1.216     0.588     9.131
H18   0.247     -1.935    7.514
H19   3.477     2.227     5.793
H20   4.223     -0.142    2.062
H21   2.728     -4.992    3.135
H22   -2.259    -1.991    3.727
H23   -1.923    -5.418    3.735
H24   0.032     -5.303    -0.489
H25   -1.630    1.366     1.591
H26   -2.202    4.852     -1.410
H27   -0.034    0.003     -7.505
H28   0.547     -3.502    -4.494

Nc1ccc(/C=C/C(=O)OC[C@H]2CO2)cc1:

Relaxed:
atom  x (bohr)  y (bohr)  z (bohr)
N1    -9.852    -5.697    -2.098
C2    -7.595    -4.577    -1.354
C3    -6.571    -5.052    1.030
C4    -4.266    -4.011    1.708
C5    -2.903    -2.470    0.051
C6    -0.494    -1.428    0.871
C7    1.070     0.048     -0.472
C8    3.452     0.917     0.664
O9    4.190     0.446     2.773
O10   4.765     2.350     -0.988
C11   7.144     3.266     -0.077
C12   6.822     5.513     1.606
C13   8.734     7.503     1.606
O14   6.372     7.862     0.352
C15   -3.948    -2.008    -2.336
C16   -6.245    -3.040    -3.031
H17   -11.004   -6.203    -0.675
H18   -10.783   -4.785    -3.481
H19   -7.584    -6.244    2.347
H20   -3.501    -4.395    3.565
H21   0.106     -1.902    2.774
H22   0.689     0.648     -2.384
H23   8.190     3.805     -1.762
H24   8.119     1.757     0.927
H25   5.699     5.220     3.291
H26   9.007     8.632     3.288
H27   10.351    7.336     0.362
H28   -2.959    -0.819    -3.672
H29   -7.013    -2.665    -4.888

0.3207 hartree higher:
atom  x (bohr)  y (bohr)  z (bohr)
N1    -9.748    -5.561    -2.048
C2    -7.586    -4.491    -1.274
C3    -6.511    -5.033    1.093
C4    -4.196    -3.868    1.770
C5    -2.736    -2.380    0.004
C6    -0.625    -1.584    0.970
C7    1.297     -0.128    -0.538
C8    3.612     0.978     0.367
O9    4.054     0.575     2.840
O10   4.532     2.191     -1.052
C11   7.161     3.127     -0.041
C12   6.730     5.626     1.492
C13   8.583     7.260     1.492
O14   6.294     7.645     0.325
C15   -4.033    -2.122    -2.378
C16   -6.161    -3.147    -2.956
H17   -10.844   -6.182    -0.785
H18   -10.864   -4.894    -3.497
H19   -7.512    -6.189    2.268
H20   -3.565    -4.356    3.393
H21   0.131     -1.809    2.717
H22   0.690     0.631     -2.282
H23   8.047     3.932     -1.631
H24   8.102     1.938     0.782
H25   5.566     5.181     3.051
H26   8.739     8.712     3.454
H27   10.339    7.297     0.216
H28   -3.085    -0.780    -3.675
H29   -7.191    -2.546    -5.233